## Geometry, computed (isolated molecules, Å, at the energy minimum)

24
C10H10ClNO2
H -0.467 -1.367 0.875
H 0.675 -2.590 -3.020
C 2.293 -1.445 -2.209
C -0.012 -0.975 -1.768
H 1.992 1.223 -0.162
N -2.242 0.750 4.350
H -2.069 2.253 1.603
C -0.928 0.475 1.181
C -0.712 0.919 -0.267
C -2.243 0.940 3.209
H -3.056 0.814 1.285
H -1.059 -1.209 -1.914
Cl 3.506 -2.403 -2.986
C -2.155 1.181 1.771
O 0.238 0.812 1.881
O -1.202 -0.895 1.280
C 1.699 0.395 -0.793
C 2.676 -0.372 -1.413
H -0.437 1.974 -0.256
H 3.724 -0.147 -1.282
H 0.141 0.496 2.786
C 0.344 0.107 -0.963
C 0.954 -1.755 -2.394
H -1.661 0.819 -0.794

Structure: N#CCC(O)(O)Cc1ccc(Cl)cc1

11
C3H5NO2
C -0.329 0.687 -0.679
H 1.397 -0.174 1.045
H -1.362 0.233 1.148
C 0.948 0.382 -1.321
H -1.147 0.447 -1.354
C -0.478 -0.113 0.612
H -0.642 -1.982 1.032
O -0.605 -1.454 0.231
O 0.584 0.085 1.494
N 1.990 0.139 -1.760
H -0.357 1.750 -0.449

Structure: N#CCC(O)O

15
C4H7NO2S
H -0.088 1.830 0.433
C -0.761 0.093 -0.607
S -2.355 0.933 -0.952
C 1.430 0.361 0.708
C 1.621 -1.079 0.872
H -0.599 0.508 1.476
H 1.861 0.863 1.573
H -0.283 -1.729 -0.143
H 1.981 0.675 -0.177
O 0.070 0.262 -1.717
C -0.046 0.753 0.571
H -0.376 -0.141 -2.468
H -3.076 0.145 -0.149
N 1.703 -2.229 0.969
O -1.083 -1.247 -0.390

Structure: N#CCCC(O)(O)S

25
C11H10N2O2
H -1.557 1.252 -0.484
O -1.635 -1.373 0.142
C -3.005 0.849 1.022
C 1.734 -0.036 0.447
H -3.555 0.152 0.393
C 1.583 -0.332 -2.321
O -0.384 -0.692 1.967
H 3.841 0.257 0.146
H -3.476 1.827 0.940
H 1.784 0.066 1.520
N 4.958 0.102 -3.148
N -3.157 0.012 3.498
C -1.548 0.936 0.558
C 2.811 -0.080 -1.706
H 1.535 -0.448 -3.393
C 0.439 -0.434 -1.546
C -0.771 -0.383 0.658
C 2.885 0.067 -0.321
H -0.513 -0.641 -2.014
C 4.000 0.021 -2.503
C 0.506 -0.291 -0.160
H -1.184 -2.218 0.233
H -1.002 1.686 1.129
C -3.127 0.397 2.408
H -1.161 -0.697 2.537

Structure: N#CCCC(O)(O)c1ccc(C#N)cc1

26
C10H12N2O2
H -0.749 0.325 2.005
N 0.022 -4.023 -2.073
H -0.860 -4.328 -2.450
H 2.119 -0.158 -0.851
H 2.121 -2.418 -1.835
H 1.194 2.760 0.176
C -0.372 2.359 2.501
C 1.199 -0.719 -0.909
C 0.020 -0.149 -0.435
H 0.968 0.708 2.050
C 0.540 3.468 2.222
H -2.085 -0.454 -0.170
H -0.354 2.169 3.573
C 1.197 -1.989 -1.469
C -1.160 -0.884 -0.529
O 1.141 1.899 -0.253
H 0.778 -4.216 -2.708
C 0.007 1.219 0.215
C 0.014 -2.723 -1.567
C -0.009 1.079 1.742
H -2.094 -2.710 -1.154
O -1.170 1.933 -0.107
H -1.196 2.007 -1.065
N 1.275 4.319 1.950
C -1.168 -2.153 -1.088
H -1.376 2.679 2.229

Structure: N#CCCC(O)(O)c1ccc(N)cc1

21
C8H9NO3
C -0.460 -0.569 0.931
H 0.929 -0.449 -1.373
C 0.716 1.602 -2.024
H -0.153 1.436 -2.658
C -0.542 -2.657 1.578
O -0.647 1.754 0.478
C -0.509 0.502 -0.119
O -0.633 -1.846 0.485
N 2.877 1.528 -3.498
C 1.918 1.575 -2.855
C -0.260 -0.555 2.270
H -1.530 1.791 0.857
O -1.629 0.297 -0.962
H -0.089 0.318 2.873
H -1.820 -0.645 -0.986
C -0.315 -1.925 2.692
H 0.616 2.590 -1.579
H 1.613 0.731 -0.258
C 0.779 0.536 -0.932
H -0.661 -3.708 1.393
H -0.200 -2.306 3.691

Structure: N#CCCC(O)(O)c1ccco1